## Calculated proton affinities (isolated molecules, 298.15 K, machine-learned potential, ±0.02 eV)

### CC(=O)c1ccc(C)o1

ion formed: atom; proton affinity (eV)
CC(=[OH+])c1ccc(C)o1: O; 9.251

### C=CC1CCNC1

C=CC1CC[NH2+]C1: N; 9.911

### NC(=O)c1ncon1

NC(=[OH+])c1ncon1: O; 8.834
NC(=O)c1noc[nH+]1: N; 8.650
NC(=O)c1nco[nH+]1: N; 8.378

### CCc1cc2cccc(S)c2[nH]1

CCc1cc2cccc([SH2+])c2[nH]1: S; 8.323

### O=CC(C=Cc1ccc(F)cc1)C1CCC1

[OH+]=CC(C=Cc1ccc(F)cc1)C1CCC1: O; 8.661

### CC(C)(C)c1cc[nH]c1NC(=O)Cc1csnn1

CC(C)(C)c1cc[nH]c1NC(=[OH+])Cc1csnn1: O; 9.436
CC(C)(C)c1cc[nH]c1NC(=O)Cc1csn[nH+]1: N; 9.415
CC(C)(C)c1cc[nH]c1NC(=O)Cc1cs[nH+]n1: N; 8.906

### COC1CCN(S(C)(=O)=O)C(=O)C1

COC1CCN(S(C)(=O)=O)C(=[OH+])C1: O; 9.289
C[OH+]C1CCN(S(C)(=O)=O)C(=O)C1: O; 8.896